## Computed bond dissociation enthalpies (gas phase, 298.15 K, from a machine-learned potential, ±2 kJ/mol)

### NC(N)NC(=O)c1ccccc1

| bond | radicals formed | bond dissociation enthalpy (kJ/mol) |
| --- | --- | --- |
| C-N | [NH2] + N[CH]NC(=O)c1ccccc1 | 361 |
| C-N | N[CH]N + [NH]C(=O)c1ccccc1 | 393 |
| C-N | [NH]C(N)N + O=[C]c1ccccc1 | 411 |
| C-C | NC(N)N[C]=O + [c]1ccccc1 | 423 |
| N-H | [NH]C(N)NC(=O)c1ccccc1 + [H] | 429 |
| C-H | N[C](N)NC(=O)c1ccccc1 + [H] | 380 |
| N-H | NC(N)[N]C(=O)c1ccccc1 + [H] | 448 |
| C-H | NC(N)NC(=O)c1[c]cccc1 + [H] | 465 |
| C-H | NC(N)NC(=O)c1c[c]ccc1 + [H] | 472 |
| C-H | NC(N)NC(=O)c1cc[c]cc1 + [H] | 472 |

### CSC1CCC(=O)C(C(C)(C)C)C1

| bond | radicals formed | bond dissociation enthalpy (kJ/mol) |
| --- | --- | --- |
| C-S | [CH3] + CC(C)(C)C1CC([S])CCC1=O | 309 |
| C-S | C[S] + CC(C)(C)C1C[CH]CCC1=O | 304 |
| C-C | CSC1C[CH]C(=O)CC1 + C[C](C)C | 317 |
| C-C | CSC1CCC(=O)C([C](C)C)C1 + [CH3] | 356 |
| C-H | [CH2]SC1CCC(=O)C(C(C)(C)C)C1 + [H] | 391 |
| C-H | CS[C]1CCC(=O)C(C(C)(C)C)C1 + [H] | 386 |
| C-H | CSC1[CH]CC(=O)C(C(C)(C)C)C1 + [H] | 408 |
| C-H | CSC1C[CH]C(=O)C(C(C)(C)C)C1 + [H] | 390 |
| C-H | CSC1CCC(=O)[C](C(C)(C)C)C1 + [H] | 373 |
| C-H | [CH2]C(C)(C)C1CC(SC)CCC1=O + [H] | 425 |
| C-H | CSC1[CH]C(C(C)(C)C)C(=O)CC1 + [H] | 404 |